Calculated reaction enthalpies from bond strengths (gas phase, 298.15 K, bond dissociation enthalpies in kJ/mol, from a machine-learned potential, ±1.7 kJ/mol)

CSCO + O -> CSCOO + [H][H]
Broken: O-H in CSCO 437.5, O-H in O 496.4
Formed: O-O in CSCOO 183.3, H-H in [H][H] 435.4
ΔH = 933.9 - 618.7 = 315.2 kJ/mol